**Fish cut from gold, Au44, calculated**

Root-mean-square spreads of the atoms along three axes (Å): as cut 5.7 × 2.4 × 1.5, relaxed 3.7 × 2.2 × 1.8

Energy released: 16.8 eV, error not measured


**Gate cut from lithium fluoride, Li21F21, heated, 1.5 ps at each temperature**

| temperature (K) | bonds left from before heating | pieces | outcome |
| --- | --- | --- | --- |
| 300 | 85% | 1 | bends but holds |
| 700 | 69% | 1 | loses its order |
| 1100 | 58% | 1 | loses its order |
| 1600 | 45% | 1 | loses its order |
| 2200 | 26% | 1 | loses its order |


**Windmill cut from silicon, H56Si40, heated, 1.5 ps at each temperature**

temperature (K): 300, 700, 1100, 1600, 2200
bonds left from before heating: 100%, 100%, 100%, 100%, 94%
pieces: 1, 1, 1, 1, 1
outcome: holds its shape, holds its shape, holds its shape, holds its shape, bends but holds